Calculated bond lengths and angles (gas phase, atoms numbered as in the SMILES, hydrogens last):

O=S(=O)(c1cnco1)[C@@H]1NCC[C@H](OC(F)(F)F)N1

bond,length (Å)
O1=S2,1.436
S2=O3,1.431
S2-C4,1.755
C4:C5,1.353
C5:N6,1.388
N6:C7,1.290
C7:O8,1.352
S2-C9,1.874
C9-N10,1.424
N10-C11,1.466
C11-C12,1.517
C12-C13,1.513
C13-O14,1.464
O14-C15,1.335
C15-F16,1.343
C15-F17,1.317
C15-F18,1.343
C13-N19,1.426
O8:C4,1.370
N19-C9,1.431
C5-H20,1.074
C7-H21,1.075
C9-H22,1.092
N10-H23,1.010
C11-H24,1.088
C11-H25,1.092
C12-H26,1.089
C12-H27,1.087
C13-H28,1.087
N19-H29,1.011

angle,value (degrees)
O1-S2-O3,121.9
O1-S2-C4,104.9
O1-S2-C9,107.3
O3-S2-C4,107.5
O3-S2-C9,112.0
C4-S2-C9,101.0
S2-C4-C5,132.6
S2-C4-O8,119.0
C5-C4-O8,108.5
C4-C5-N6,108.6
C5-N6-C7,104.2
N6-C7-O8,115.2
C7-O8-C4,103.5
S2-C9-N10,113.6

O=S(=O)(c1cnns1)c1ncccc1CO

bond,length (Å)
O1=S2,1.437
S2=O3,1.429
S2-C4,1.746
C4:C5,1.371
C5:N6,1.361
N6:N7,1.291
N7:S8,1.674
S2-C9,1.787
C9:N10,1.324
N10:C11,1.335
C11:C12,1.388
C12:C13,1.388
C13:C14,1.391
C14-C15,1.511
C15-O16,1.412
S8:C4,1.686
C14:C9,1.397
C5-H17,1.077
C11-H18,1.081
C12-H19,1.080
C13-H20,1.082
C15-H21,1.088
C15-H22,1.092
O16-H23,0.964

angle,value (degrees)
O1-S2-O3,120.2
O1-S2-C4,106.8
O1-S2-C9,107.8
O3-S2-C4,108.3
O3-S2-C9,108.5
C4-S2-C9,104.1
S2-C4-C5,125.5
S2-C4-S8,126.0
C5-C4-S8,108.3
C4-C5-N6,113.6
C5-N6-N7,113.5
N6-N7-S8,112.3
N7-S8-C4,92.4
S2-C9-N10,114.8

O=S(=O)(c1cnoc1)[C@@H]1C[C@@H]2CC[C@@H]2CN1

bond,length (Å)
O1=S2,1.433
S2=O3,1.434
S2-C4,1.737
C4:C5,1.422
C5:N6,1.303
N6:O7,1.404
O7:C8,1.331
S2-C9,1.788
C9-C10,1.524
C10-C11,1.532
C11-C12,1.546
C12-C13,1.547
C13-C14,1.545
C14-C15,1.518
C15-N16,1.465
C8:C4,1.356
N16-C9,1.450
C14-C11,1.554
C5-H17,1.076
C8-H18,1.076
C9-H19,1.094
C10-H20,1.093
C10-H21,1.089
C11-H22,1.090
C12-H23,1.089
C12-H24,1.088
C13-H25,1.090
C13-H26,1.087
C14-H27,1.091
C15-H28,1.093
C15-H29,1.090
N16-H30,1.015

angle,value (degrees)
O1-S2-O3,120.9
O1-S2-C4,107.2
O1-S2-C9,108.5
O3-S2-C4,108.3
O3-S2-C9,106.9
C4-S2-C9,103.8
S2-C4-C5,130.4
S2-C4-C8,125.8
C5-C4-C8,103.8
C4-C5-N6,111.5
C5-N6-O7,105.7
N6-O7-C8,108.9
O7-C8-C4,110.2
S2-C9-C10,109.7

O=S(=O)(c1cnoc1)[C@@H]1C[C@@H]2CC[C@H]2CN1

bond,length (Å)
O1=S2,1.434
S2=O3,1.433
S2-C4,1.738
C4:C5,1.422
C5:N6,1.304
N6:O7,1.403
O7:C8,1.331
S2-C9,1.791
C9-C10,1.536
C10-C11,1.510
C11-C12,1.543
C12-C13,1.560
C13-C14,1.542
C14-C15,1.504
C15-N16,1.477
C8:C4,1.356
N16-C9,1.458
C14-C11,1.523
C5-H17,1.076
C8-H18,1.076
C9-H19,1.102
C10-H20,1.092
C10-H21,1.089
C11-H22,1.097
C12-H23,1.087
C12-H24,1.090
C13-H25,1.087
C13-H26,1.090
C14-H27,1.094
C15-H28,1.098
C15-H29,1.089
N16-H30,1.013

angle,value (degrees)
O1-S2-O3,120.9
O1-S2-C4,108.2
O1-S2-C9,106.8
O3-S2-C4,107.1
O3-S2-C9,108.2
C4-S2-C9,104.7
S2-C4-C5,130.6
S2-C4-C8,125.6
C5-C4-C8,103.8
C4-C5-N6,111.5
C5-N6-O7,105.7
N6-O7-C8,108.9
O7-C8-C4,110.2
S2-C9-C10,111.8

O=S(=O)(c1cnoc1)[C@@H]1C[C@H]2CC[C@H]2CN1

bond,length (Å)
O1=S2,1.433
S2=O3,1.434
S2-C4,1.737
C4:C5,1.422
C5:N6,1.303
N6:O7,1.404
O7:C8,1.331
S2-C9,1.788
C9-C10,1.526
C10-C11,1.522
C11-C12,1.546
C12-C13,1.547
C13-C14,1.547
C14-C15,1.529
C15-N16,1.464
C8:C4,1.356
N16-C9,1.450
C14-C11,1.552
C5-H17,1.076
C8-H18,1.076
C9-H19,1.093
C10-H20,1.091
C10-H21,1.093
C11-H22,1.090
C12-H23,1.087
C12-H24,1.090
C13-H25,1.089
C13-H26,1.088
C14-H27,1.090
C15-H28,1.093
C15-H29,1.089
N16-H30,1.016

angle,value (degrees)
O1-S2-O3,120.9
O1-S2-C4,107.2
O1-S2-C9,108.5
O3-S2-C4,108.2
O3-S2-C9,107.0
C4-S2-C9,103.7
S2-C4-C5,130.3
S2-C4-C8,125.8
C5-C4-C8,103.8
C4-C5-N6,111.5
C5-N6-O7,105.7
N6-O7-C8,108.9
O7-C8-C4,110.1
S2-C9-C10,109.5

O=S(=O)(c1cnoc1)c1ccnnn1

bond,length (Å)
O1=S2,1.430
S2=O3,1.425
S2-C4,1.726
C4:C5,1.423
C5:N6,1.302
N6:O7,1.405
O7:C8,1.327
S2-C9,1.786
C9:C10,1.378
C10:C11,1.383
C11:N12,1.337
N12:N13,1.321
N13:N14,1.324
C8:C4,1.357
N14:C9,1.329
C5-H15,1.076
C8-H16,1.076
C10-H17,1.079
C11-H18,1.080

angle,value (degrees)
O1-S2-O3,121.7
O1-S2-C4,108.1
O1-S2-C9,106.2
O3-S2-C4,109.1
O3-S2-C9,106.9
C4-S2-C9,103.3
S2-C4-C5,130.2
S2-C4-C8,125.7
C5-C4-C8,104.0
C4-C5-N6,111.2
C5-N6-O7,105.8
N6-O7-C8,109.1
O7-C8-C4,109.9
S2-C9-C10,120.9